# Geometry, calculated (gas phase, Å, at the energy minimum)

## CC(C)[C@H]1CNc2csnc2[C@@H](C)[C@H]1[N+](=O)[O-], C11H17N3O2S

34
CC(C)[C@H]1CNc2csnc2[C@@H](C)[C@H]1[N+](=O)[O-] C11H17N3O2S
C 0.5144 3.2368 0.9040
C 0.0634 1.8298 1.2974
C -1.2158 1.9399 2.1278
C -0.1238 0.9219 0.0600
C 1.1406 0.9028 -0.7996
N 0.9727 0.2210 -2.0880
C 1.1171 -1.1745 -2.0561
C 2.0712 -1.9412 -2.6704
S 1.7549 -3.5802 -2.3369
N 0.4272 -3.2971 -1.4105
C 0.1978 -2.0021 -1.3515
C -1.0075 -1.4631 -0.6372
C -1.8915 -2.5809 -0.0969
C -0.6927 -0.4445 0.4704
N 0.1741 -1.0936 1.5147
O -0.3315 -1.3254 2.6042
O 1.3300 -1.3528 1.2125
H 0.5019 3.8870 1.7775
H -0.1646 3.6638 0.1623
H 1.5228 3.2613 0.4975
H 0.8447 1.3884 1.9259
H -2.0475 2.2752 1.5035
H -1.4937 1.0025 2.6044
H -1.0800 2.6760 2.9188
H -0.9166 1.3621 -0.5568
H 1.3798 1.9344 -1.0431
H 1.9753 0.4878 -0.2276
H 1.5965 0.6221 -2.7714
H 2.9091 -1.6151 -3.2651
H -1.5708 -0.8820 -1.3760
H -1.3636 -3.1697 0.6515
H -2.7906 -2.1655 0.3567
H -2.1776 -3.2561 -0.8987
H -1.6259 -0.2690 0.9967

Rotational constants (GHz): 0.768, 0.326, 0.271

## CC(C)[C@H]1CNc2csnc2[C@@H](C)[C@@H]1[N+](=O)[O-], C11H17N3O2S

34
CC(C)[C@H]1CNc2csnc2[C@@H](C)[C@@H]1[N+](=O)[O-] C11H17N3O2S
C 1.0564 -2.4913 1.0062
C -0.0705 -2.2480 0.0050
C -1.2737 -3.1307 0.3282
C -0.4785 -0.7626 -0.1256
C -0.9645 -0.2084 1.2110
N -1.6954 1.0566 1.0906
C -0.8791 2.1951 1.0657
C -0.8639 3.2320 1.9626
S 0.3005 4.3675 1.4682
N 0.7839 3.5273 0.1444
C 0.0799 2.4169 0.0324
C 0.2591 1.5177 -1.1639
C 1.2762 2.1131 -2.1333
C 0.6486 0.0929 -0.7214
N 1.1438 -0.6284 -1.9465
O 0.3411 -0.8079 -2.8502
O 2.3092 -0.9918 -1.9614
H 1.3361 -3.5443 0.9965
H 0.7474 -2.2454 2.0230
H 1.9498 -1.9154 0.7678
H 0.2845 -2.5676 -0.9767
H -1.6149 -2.9987 1.3554
H -2.1094 -2.9217 -0.3398
H -1.0051 -4.1800 0.2124
H -1.3165 -0.7093 -0.8247
H -1.6582 -0.9296 1.6384
H -0.1236 -0.1079 1.9071
H -2.3875 1.1329 1.8200
H -1.4628 3.3528 2.8508
H -0.7129 1.4385 -1.6599
H 0.9983 3.1352 -2.3737
H 1.3156 1.5392 -3.0560
H 2.2691 2.1399 -1.6870
H 1.5170 0.1313 -0.0654

Rotational constants (GHz): 0.695, 0.313, 0.244